**Computed reaction energies (isolated molecules, 298.15 K, machine-learned potential, ±0.4 kcal/mol)**

reaction: reaction enthalpy (kcal/mol), ΔG (kcal/mol)
- CCl + ClCl ⇌ ClCCl + Cl: -24.9, -24.8
- CCl + O ⇌ CO + Cl: 7.4, 7.2
- C[Si](C)(C)CCl + ClCl ⇌ C[Si](C)(CCl)CCl + Cl: -25.5, -24.3
- C[Si](C)(C)CCl + ClCl ⇌ C[Si](C)(C)C(Cl)Cl + Cl: -27.0, -26.3
- C[Si](C)(C)CCl + O ⇌ C[Si](C)(C)CO + Cl: 10.2, 10.5
- ClCCl + ClCl ⇌ ClC(Cl)Cl + Cl: -23.5, -22.7
- ClCCl + O ⇌ OCCl + Cl: -0.1, 0.1